Calculated positions (Å), a relaxed molecule. Atoms in no particular order

{"atoms": ["H", "C", "H", "H", "C", "C", "C", "H", "H", "H", "H", "H", "S", "H", "C", "H", "H", "H", "C", "H", "C", "H", "C", "C", "H", "C", "H", "H", "C", "H", "P", "H"],
 "positions": [[0.429, -0.185, -1.784], [2.591, 1.278, -1.9], [-3.088, 3.704, 2.622], [1.618, -2.0, -3.067], [-0.28, 1.635, 0.3], [-1.742, 1.263, 3.435], [2.317, 0.367, -0.965], [-1.454, 3.316, 0.642], [0.572, -4.255, -2.804], [-0.933, 0.542, 3.34], [3.523, 1.825, -1.896], [-2.444, 0.891, 4.182], [0.09, -0.048, 0.583], [0.446, 2.174, -0.3], [-3.666, 2.881, 2.201], [3.008, -2.698, -2.215], [1.926, -2.178, -0.033], [-4.159, 3.218, 1.289], [0.133, -2.894, -1.046], [3.028, 0.167, -0.171], [1.931, -2.553, -2.181], [1.544, -4.539, -1.349], [-1.342, 2.254, 0.836], [1.057, -0.428, -0.924], [-0.67, -2.431, -1.621], [1.027, -3.782, -1.938], [-0.285, -3.322, -0.139], [-4.439, 2.592, 2.911], [1.324, -1.92, -0.908], [1.888, 1.492, -2.694], [-2.616, 1.421, 1.822], [-1.332, 2.217, 3.769]]}

Bonds of each atom but hydrogen, with their lengths:
C2: C7 1.334, H11 1.081, H30 1.082
C5: S13 1.746, H14 1.085, C23 1.341
C6: H10 1.088, H12 1.091, P31 1.841, H32 1.091
C7: C2 1.334, H20 1.084, C24 1.490
S13: C5 1.746, C24 1.830
C15: H3 1.090, H18 1.090, H28 1.089, P31 1.838
C19: H25 1.091, C26 1.544, H27 1.087, C29 1.545
C21: H4 1.090, H16 1.087, C26 1.545, C29 1.546
C23: C5 1.341, H8 1.085, P31 1.814
C24: H1 1.092, C7 1.490, S13 1.830, C29 1.516
C26: H9 1.087, C19 1.544, C21 1.545, H22 1.090
C29: H17 1.093, C19 1.545, C21 1.546, C24 1.516
P31: C6 1.841, C15 1.838, C23 1.814

Double bonds: C2=C7, C5=C23

C24 [C@H]: H1, S13, C29 anticlockwise seen from C7
C5=C23 Z: S13 and P31 on the same side

SMILES: C=C[C@H](S/C=C\P(C)C)C1CCC1

Atoms in the order of the SMILES: C2, C7, C24, S13, C5, C23, P31, C6, C15, C29, C21, C26, C19